Computed electron affinities of radicals (isolated molecules, 298.15 K, ±0.5 kcal/mol)

radical: anion | electron affinity (kcal/mol)
CC([O])C(O)C(C)(C)C: CC([O-])C(O)C(C)(C)C | 60.7
CC(O)C([O])C(C)(C)C: CC(O)C([O-])C(C)(C)C | 62.4